Computed conformers (gas phase, atoms numbered as in the SMILES, hydrogens last, machine-learned potential, ±0.4 kJ/mol)

O=[N+]([O-])[C@H]1CC[C@H]2CC[C@H]21:

conformer	shape	ΔE (kJ/mol)
1	O1-N2-C4-C5 -19°	0.00
2	O1-N2-C4-C5 -90°	8.79
3	O1-N2-C4-C5 152°	9.98

O=[N+]([O-])[C@H]1CC[C@@H]2CC[C@@H]21:

conformer	shape	ΔE (kJ/mol)
1	O1-N2-C4-C5 -88°	0.00
2	O1-N2-C4-C5 -64°	10.42
3	O1-N2-C4-C5 -53°	12.61

O=[N+]([O-])[C@H]1CC[C@@H]2CCCC[C@@H]2C1:

conformer	shape	ΔE (kJ/mol)
1	O1-N2-C4-C5 -60°; N2 on C4 equatorial; C8 on C7 equatorial; C11 on C12 axial; C6 on C7 axial; C13 on C12 equatorial	0.00
2	O1-N2-C4-C5 -83°	22.20
3	O1-N2-C4-C5 -57°	23.87

O=[N+]([O-])[C@H]1CC[C@H]2CCNC[C@]21OCCl:

conformer	shape	ΔE (kJ/mol)
1	O1-N2-C4-C5 -16°; C11-C12-O13-C14 55°; C12-O13-C14-Cl15 -95°; C6 on C7 equatorial; O13 on C12 equatorial; C4 on C12 axial	0.00
2	O1-N2-C4-C5 -31°; C11-C12-O13-C14 -175°; C12-O13-C14-Cl15 94°; C6 on C7 axial; O13 on C12 axial; C4 on C12 equatorial	0.70
3	O1-N2-C4-C5 163°; C11-C12-O13-C14 75°; C12-O13-C14-Cl15 99°; C6 on C7 axial; O13 on C12 axial; C4 on C12 equatorial	0.99
4	O1-N2-C4-C5 -16°; C11-C12-O13-C14 -25°; C12-O13-C14-Cl15 -74°; C6 on C7 equatorial; O13 on C12 equatorial; C4 on C12 axial	7.82
5	O1-N2-C4-C5 -22°; C11-C12-O13-C14 60°; C12-O13-C14-Cl15 -99°	8.05

O=[N+]([O-])[C@H]1CC[C@@H]2CCNC[C@@]21OCCl:

conformer	shape	ΔE (kJ/mol)
1	O1-N2-C4-C5 -44°; C11-C12-O13-C14 -30°; C12-O13-C14-Cl15 -67°; C6 on C7 axial; O13 on C12 axial; C4 on C12 equatorial	0.00
2	O1-N2-C4-C5 165°; C11-C12-O13-C14 54°; C12-O13-C14-Cl15 -94°; C6 on C7 equatorial; O13 on C12 equatorial; C4 on C12 axial	2.87
3	O1-N2-C4-C5 -33°; C11-C12-O13-C14 -54°; C12-O13-C14-Cl15 -166°; C6 on C7 axial; O13 on C12 axial; C4 on C12 equatorial	4.45
4	O1-N2-C4-C5 -29°; C11-C12-O13-C14 162°; C12-O13-C14-Cl15 -98°	7.28
5	O1-N2-C4-C5 -46°; C11-C12-O13-C14 140°; C12-O13-C14-Cl15 -89°	7.88

O=[N+]([O-])[C@H]1CC[C@H]2CNCC[C@H]21:

conformer	shape	ΔE (kJ/mol)
1	O1-N2-C4-C5 161°; C6 on C7 axial; C4 on C12 equatorial	0.00
2	O1-N2-C4-C5 -20°; C6 on C7 axial; C4 on C12 equatorial	3.87
3	O1-N2-C4-C5 -22°	7.43
4	O1-N2-C4-C5 153°	17.58
5	O1-N2-C4-C5 -4°	22.57